Computed conformers (isolated molecules, atoms numbered as in the SMILES, hydrogens last, ±0.1 kcal/mol)

CC(=O)Cc1cc(Br)on1:

conformer	shape	energy above the lowest (kcal/mol)
1	C1-C2-C4-C5 81°; C2-C4-C5-C6 65°	0.00
2	C1-C2-C4-C5 -53°; C2-C4-C5-C6 -71°	0.26

CC(=O)Cc1cc(C(N)=O)no1:

conformer	shape	energy above the lowest (kcal/mol)
1	C1-C2-C4-C5 40°; C2-C4-C5-C6 91°; C6-C7-C8-N9 179°; C7-C8-N9-H19 1°	0.00
2	C1-C2-C4-C5 35°; C2-C4-C5-C6 -114°; C6-C7-C8-N9 -179°; C7-C8-N9-H19 1°	0.03
3	C1-C2-C4-C5 64°; C2-C4-C5-C6 87°; C6-C7-C8-N9 179°; C7-C8-N9-H19 -180°	0.18
4	C1-C2-C4-C5 169°; C2-C4-C5-C6 102°; C6-C7-C8-N9 -177°; C7-C8-N9-H19 1°	0.47

CC(=O)Cc1cc([C@@H]2CO2)on1:

conformer	shape	energy above the lowest (kcal/mol)
1	C1-C2-C4-C5 -79°; C2-C4-C5-C6 -71°; C6-C7-C8-C9 55°	0.00
2	C1-C2-C4-C5 -66°; C2-C4-C5-C6 -67°; C6-C7-C8-C9 58°	0.14
3	C1-C2-C4-C5 66°; C2-C4-C5-C6 66°; C6-C7-C8-C9 58°	0.16
4	C1-C2-C4-C5 -81°; C2-C4-C5-C6 -65°; C6-C7-C8-C9 -162°	0.19

CC(=O)Cc1cc(CC(C)=O)on1:

conformer	shape	energy above the lowest (kcal/mol)
1	C1-C2-C4-C5 163°; C2-C4-C5-C6 55°; C6-C7-C8-C9 -111°; C7-C8-C9-C10 29°	0.00
2	C1-C2-C4-C5 84°; C2-C4-C5-C6 67°; C6-C7-C8-C9 -112°; C7-C8-C9-C10 30°	0.06
3	C1-C2-C4-C5 -81°; C2-C4-C5-C6 -69°; C6-C7-C8-C9 -94°; C7-C8-C9-C10 -73°	0.07
4	C1-C2-C4-C5 82°; C2-C4-C5-C6 74°; C6-C7-C8-C9 92°; C7-C8-C9-C10 64°	0.08
5	C1-C2-C4-C5 70°; C2-C4-C5-C6 61°; C6-C7-C8-C9 -97°; C7-C8-C9-C10 -168°	0.38

CC(=O)Cc1cc(F)on1:

conformer	shape	energy above the lowest (kcal/mol)
1	C1-C2-C4-C5 82°; C2-C4-C5-C6 64°	0.00
2	C1-C2-C4-C5 54°; C2-C4-C5-C6 69°	0.29

CC(=O)Cc1cc(P(C)C)no1:

conformer	shape	energy above the lowest (kcal/mol)
1	C1-C2-C4-C5 60°; C2-C4-C5-C6 90°; C6-C7-P8-C9 -68°	0.00
2	C1-C2-C4-C5 -63°; C2-C4-C5-C6 -84°; C6-C7-P8-C9 171°	0.03
3	C1-C2-C4-C5 -67°; C2-C4-C5-C6 -91°; C6-C7-P8-C9 -170°	0.10
4	C1-C2-C4-C5 -31°; C2-C4-C5-C6 115°; C6-C7-P8-C9 172°	0.16
5	C1-C2-C4-C5 -162°; C2-C4-C5-C6 -62°; C6-C7-P8-C9 66°	0.99